A relaxed molecule, computed positions (Å). Atoms in the order of the SMILES, hydrogens last

## CC(=O)N/C(C)=C/C#N

atom	x (Å)	y (Å)	z (Å)
C1	-1.048	-2.040	1.818
C2	0.021	-1.243	1.114
O3	1.204	-1.389	1.333
N4	-0.473	-0.316	0.219
C5	0.235	0.603	-0.553
C6	-0.656	1.454	-1.401
C7	1.578	0.710	-0.535
C8	2.230	1.674	-1.355
N9	2.776	2.456	-2.016
H10	-1.428	-1.463	2.660
H11	-0.604	-2.955	2.197
H12	-1.882	-2.280	1.161
H13	-1.472	-0.291	0.113
H14	-1.244	0.830	-2.076
H15	-0.076	2.154	-1.994
H16	-1.347	2.019	-0.775
H17	2.184	0.077	0.090

Double bonds: C2=O3, C5=C7
Triple bond: C8#N9

Angles: C1–C2–O3 123°, C1–C2–N4 114°, O3–C2–N4 123°, C2–N4–C5 128°, N4–C5–C6 113°, N4–C5–C7 123°, C6–C5–C7 124°, C5–C7–C8 120°, C7–C8–N9 179°